# Computed conformers of CP(C)[C@@H]1[C@@H]2CCC[C@@H]21 (isolated molecules, atoms numbered as in the SMILES, hydrogens last, from a machine-learned potential, ±0.1 kcal/mol)

conformer: shape; ΔE (kcal/mol)
1: C1-P2-C4-C5 -93°; 0.00
2: C1-P2-C4-C5 97°; 7.01